Electron affinities of radicals (calculated, isolated molecules, 298.15 K, ±0.02 eV)

| radical | anion | electron affinity (eV) |
| --- | --- | --- |
| O=C1[N]CC1C1CC1 | O=C1[N-]CC1C1CC1 | 2.808 |
| O=C1NC[C]1C1CC1 | O=C1NC[C-]1C1CC1 | 1.494 |
| CC#CC1=CC([N]C(C)=O)C1 | CC#CC1=CC([N-]C(C)=O)C1 | 2.797 |
| [CH2]C(=O)NC1C=C(C#CC)C1 | [CH2-]C(=O)NC1C=C(C#CC)C1 | 1.653 |
| [C]#CCC(O)CC1CC1 | [C-]#CCC(O)CC1CC1 | 3.272 |
| C#CCC([O])CC1CC1 | C#CCC([O-])CC1CC1 | 2.279 |